Calculated positions (Å), relaxed molecules. Atoms in no particular order

atom x y z
C1 1.208 -1.248 -0.923
C2 -0.404 0.734 2.030
H3 2.417 -3.591 -0.871
H4 -2.639 0.741 -0.600
H5 -0.536 -0.982 3.242
H6 -1.439 2.926 -0.413
H7 -2.089 2.000 1.719
H8 0.774 -0.223 -2.705
O9 1.940 -1.181 0.029
H10 1.042 3.051 -0.197
H11 1.012 -3.590 0.206
C12 -0.915 -0.100 -1.422
C13 -0.908 2.020 -0.099
C14 0.574 -0.065 -1.640
H15 2.244 1.363 -1.413
C16 0.528 2.150 -0.508
C17 -1.033 1.958 1.442
H18 -1.446 -0.945 -1.839
C19 1.197 1.219 -1.184
H20 -2.068 0.048 3.130
H21 0.625 0.533 1.751
C22 -1.567 0.837 -0.736
H23 0.917 -4.415 -1.377
H24 -0.556 2.853 1.852
C25 -1.036 -0.112 2.842
C26 1.332 -3.575 -0.832
O27 0.828 -2.406 -1.488

Bonds of each atom but hydrogen, with their lengths:
C1: O9 1.203, C14 1.522, O27 1.343
C2: C17 1.497, H21 1.085, C25 1.332
O9: C1 1.203
C12: C14 1.505, H18 1.082, C22 1.332
C13: H6 1.096, C16 1.499, C17 1.547, C22 1.497
C14: C1 1.522, H8 1.095, C12 1.505, C19 1.498
C16: H10 1.083, C13 1.499, C19 1.331
C17: C2 1.497, H7 1.093, C13 1.547, H24 1.094
C19: C14 1.498, H15 1.081, C16 1.331
C22: H4 1.085, C12 1.332, C13 1.497
C25: C2 1.332, H5 1.080, H20 1.083
C26: H3 1.086, H11 1.086, H23 1.084, O27 1.432
O27: C1 1.343, C26 1.432

Double bonds: C1=O9, C2=C25, C12=C22, C16=C19

SMILES: C=CC[C@@H]1C=C[C@H](C(=O)OC)C=C1

Atoms in the order of the SMILES: C25, C2, C17, C13, C22, C12, C14, C1, O9, O27, C26, C19, C16

atom x y z
C1 0.239 -0.127 0.447
H2 -2.820 1.972 1.799
H3 -0.634 -2.083 0.888
H4 1.963 0.493 -3.103
O5 -0.927 -0.305 2.794
O6 -1.061 0.436 0.677
H7 -3.584 0.435 1.421
H8 -3.207 0.832 3.114
H9 0.139 1.227 -1.242
C10 0.652 0.316 -0.937
O11 0.156 -0.820 -3.034
C12 2.162 0.549 -1.068
C13 0.206 -0.826 -1.836
O14 2.890 0.597 -0.097
H15 1.116 -2.103 0.563
H16 0.930 0.183 1.224
C17 -1.532 0.284 1.937
H18 3.560 0.819 -2.503
N19 2.573 0.735 -2.341
C20 0.165 -1.641 0.304
O21 -0.107 -1.896 -1.090
C22 -2.876 0.925 2.086

Bonds of each atom but hydrogen, with their lengths:
C1: O6 1.435, C10 1.511, H16 1.085, C20 1.523
O5: C17 1.203
O6: C1 1.435, C17 1.354
C10: C1 1.511, H9 1.089, C12 1.533, C13 1.520
O11: C13 1.199
C12: C10 1.533, O14 1.215, N19 1.351
C13: C10 1.520, O11 1.199, O21 1.341
O14: C12 1.215
C17: O5 1.203, O6 1.354, C22 1.496
N19: H4 1.006, C12 1.351, H18 1.004
C20: C1 1.523, H3 1.084, H15 1.089, O21 1.443
O21: C13 1.341, C20 1.443
C22: H2 1.087, H7 1.088, H8 1.084, C17 1.496

Double bonds: O5=C17, O11=C13, C12=O14

SMILES: CC(=O)O[C@H]1COC(=O)[C@@H]1C(N)=O

Atoms in the order of the SMILES: C22, C17, O5, O6, C1, C20, O21, C13, O11, C10, C12, N19, O14

atom x y z
H1 -0.080 -2.601 1.407
O2 0.675 0.841 -3.014
H3 -1.240 1.307 -1.542
C4 -1.307 1.163 -0.473
H5 -1.554 0.633 3.343
H6 0.492 -3.217 -0.163
Cl7 -4.179 0.765 2.269
C8 2.201 -1.271 -0.501
H9 3.205 -0.962 -0.203
C10 -2.555 1.075 0.134
H11 1.262 1.984 -1.060
H12 -3.462 1.154 -0.448
C13 -0.238 0.870 1.655
H14 -0.389 -1.673 -0.072
H15 1.987 1.235 0.370
H16 0.595 0.569 -3.931
H17 0.661 0.769 2.246
C18 1.519 -0.119 -1.186
C19 0.327 -2.320 0.441
C20 -0.136 1.061 0.278
C21 -1.478 0.783 2.276
C22 -2.628 0.883 1.507
H23 2.282 -2.107 -1.202
O24 1.550 -1.654 0.689
N25 1.267 -0.292 -2.427
C26 1.216 1.124 -0.393

Bonds of each atom but hydrogen, with their lengths:
O2: H16 0.960, N25 1.407
C4: H3 1.081, C10 1.391, C20 1.395
Cl7: C22 1.732
C8: H9 1.092, C18 1.504, H23 1.094, O24 1.409
C10: C4 1.391, H12 1.081, C22 1.388
C13: H17 1.081, C20 1.394, C21 1.390
C18: C8 1.504, N25 1.278, C26 1.505
C19: H1 1.085, H6 1.094, H14 1.093, O24 1.414
C20: C4 1.395, C13 1.394, C26 1.511
C21: H5 1.080, C13 1.390, C22 1.387
C22: Cl7 1.732, C10 1.388, C21 1.387
O24: C8 1.409, C19 1.414
N25: O2 1.407, C18 1.278
C26: H11 1.089, H15 1.090, C18 1.505, C20 1.511

Double bond: C18=N25
Aromatic bonds: C4:C10, C4:C20, C10:C22, C13:C20, C13:C21, C21:C22

SMILES: COC/C(Cc1ccc(Cl)cc1)=N/O

Atoms in the order of the SMILES: C19, O24, C8, C18, C26, C20, C4, C10, C22, Cl7, C21, C13, N25, O2